Computed conformers (gas phase, atoms numbered as in the SMILES, hydrogens last, ±0.1 kcal/mol)

C[C@@H]1CC[C@@H](C(C)(C)C)[C@@H]2NCS[C@@H]21:

| conformer | shape | ΔE (kcal/mol) |
| --- | --- | --- |
| 1 | C4-C5-C6-C7 -39°; C1 on C2 equatorial; C6 on C5 equatorial; N11 on C10 equatorial; S13 on C14 axial | 0.00 |
| 2 | C4-C5-C6-C7 173° | 3.28 |
| 3 | C4-C5-C6-C7 85°; C1 on C2 equatorial; C6 on C5 equatorial; N11 on C10 equatorial; S13 on C14 axial | 4.07 |
| 4 | C4-C5-C6-C7 -67° | 7.55 |

C[C@@H]1CC[C@@H](C(C)(C)C)[C@@H]2NCS[C@H]21:

| conformer | shape | ΔE (kcal/mol) |
| --- | --- | --- |
| 1 | C4-C5-C6-C7 78°; C1 on C2 equatorial; C6 on C5 equatorial; N11 on C10 equatorial; S13 on C14 equatorial | 0.00 |
| 2 | C4-C5-C6-C7 -40°; C1 on C2 equatorial; C6 on C5 equatorial; N11 on C10 equatorial; S13 on C14 equatorial | 3.92 |
| 3 | C4-C5-C6-C7 -67° | 5.38 |
| 4 | C4-C5-C6-C7 51° | 8.13 |